Effects of one substituent (calculated, gas phase, 298.15 K, ±0.6 kcal/mol)

**Bond dissociation enthalpy**

| substituent | molecule | product | bond dissociation enthalpy (kcal/mol) |
| --- | --- | --- | --- |
| fluoromethyl | CC(=O)CC(O)CF | [CH2]C(=O)CC(O)CF + [H] | 95.8 |
| fluoro | CC(=O)CC(O)F | [CH2]C(=O)CC(O)F + [H] | 96.2 |
| phenoxy | CC(=O)CC(O)Oc1ccccc1 | [CH2]C(=O)CC(O)Oc1ccccc1 + [H] | 96.2 |
| trifluoromethoxy | CC(=O)CC(O)OC(F)(F)F | [CH2]C(=O)CC(O)OC(F)(F)F + [H] | 96.3 |
| chloro | CC(=O)CC(O)Cl | [CH2]C(=O)CC(O)Cl + [H] | 96.3 |
| hydroxy | CC(=O)CC(O)O | [CH2]C(=O)CC(O)O + [H] | 96.3 |
| nitro | CC(=O)CC(O)[N+](=O)[O-] | [CH2]C(=O)CC(O)[N+](=O)[O-] + [H] | 96.3 |
| 4-cyanophenyl | CC(=O)CC(O)c1ccc(C#N)cc1 | [CH2]C(=O)CC(O)c1ccc(C#N)cc1 + [H] | 96.3 |
| trimethylsilyl | CC(=O)CC(O)[Si](C)(C)C | [CH2]C(=O)CC(O)[Si](C)(C)C + [H] | 96.4 |
| 4-pyridyl | CC(=O)CC(O)c1ccncc1 | [CH2]C(=O)CC(O)c1ccncc1 + [H] | 96.4 |
| cyclopropyl | CC(=O)CC(O)C1CC1 | [CH2]C(=O)CC(O)C1CC1 + [H] | 96.4 |
| methyl | CC(=O)CC(C)O | [CH2]C(=O)CC(C)O + [H] | 96.4 |
| 4-fluorophenyl | CC(=O)CC(O)c1ccc(F)cc1 | [CH2]C(=O)CC(O)c1ccc(F)cc1 + [H] | 96.4 |
| ethyl | CCC(O)CC(C)=O | [CH2]C(=O)CC(O)CC + [H] | 96.4 |
| cyclobutyl | CC(=O)CC(O)C1CCC1 | [CH2]C(=O)CC(O)C1CCC1 + [H] | 96.4 |
| 2-oxopropyl | CC(=O)CC(O)CC(C)=O | [CH2]C(=O)CC(O)CC(C)=O + [H] | 96.4 |
| silyl | CC(=O)CC(O)[SiH3] | [CH2]C(=O)CC(O)[SiH3] + [H] | 96.4 |
| 4-chlorophenyl | CC(=O)CC(O)c1ccc(Cl)cc1 | [CH2]C(=O)CC(O)c1ccc(Cl)cc1 + [H] | 96.4 |
| benzyl | CC(=O)CC(O)Cc1ccccc1 | [CH2]C(=O)CC(O)Cc1ccccc1 + [H] | 96.4 |
| bromo | CC(=O)CC(O)Br | [CH2]C(=O)CC(O)Br + [H] | 96.4 |
| allyl | C=CCC(O)CC(C)=O | [CH2]C(=O)CC(O)CC=C + [H] | 96.4 |
| 2-furyl | CC(=O)CC(O)c1ccco1 | [CH2]C(=O)CC(O)c1ccco1 + [H] | 96.4 |
| methoxymethyl | COCC(O)CC(C)=O | [CH2]C(=O)CC(O)COC + [H] | 96.4 |
| isopropyl | CC(=O)CC(O)C(C)C | [CH2]C(=O)CC(O)C(C)C + [H] | 96.4 |
| amino | CC(=O)CC(N)O | [CH2]C(=O)CC(N)O + [H] | 96.4 |
| isopropenyl | C=C(C)C(O)CC(C)=O | [CH2]C(=O)CC(O)C(=C)C + [H] | 96.4 |
| tert-butyl | CC(=O)CC(O)C(C)(C)C | [CH2]C(=O)CC(O)C(C)(C)C + [H] | 96.4 |
| ethynyl | C#CC(O)CC(C)=O | C#CC(O)CC([CH2])=O + [H] | 96.4 |
| acetoxy | CC(=O)CC(O)OC(C)=O | [CH2]C(=O)CC(O)OC(C)=O + [H] | 96.4 |
| carboxy | CC(=O)CC(O)C(=O)O | [CH2]C(=O)CC(O)C(=O)O + [H] | 96.4 |
| formyl | CC(=O)CC(O)C=O | [CH2]C(=O)CC(O)C=O + [H] | 96.5 |
| methoxycarbonyl | COC(=O)C(O)CC(C)=O | [CH2]C(=O)CC(O)C(=O)OC + [H] | 96.5 |
| acetyl | CC(=O)CC(O)C(C)=O | [CH2]C(=O)CC(O)C(C)=O + [H] | 96.5 |
| 4-methoxyphenyl | COc1ccc(C(O)CC(C)=O)cc1 | [CH2]C(=O)CC(O)c1ccc(OC)cc1 + [H] | 96.5 |
| mercapto | CC(=O)CC(O)S | [CH2]C(=O)CC(O)S + [H] | 96.5 |
| 2-thienyl | CC(=O)CC(O)c1cccs1 | [CH2]C(=O)CC(O)c1cccs1 + [H] | 96.7 |
| carbamoyl | CC(=O)CC(O)C(N)=O | [CH2]C(=O)CC(O)C(N)=O + [H] | 96.7 |
| methylsulfonyl | CC(=O)CC(O)S(C)(=O)=O | [CH2]C(=O)CC(O)S(C)(=O)=O + [H] | 96.8 |
| vinyl | C=CC(O)CC(C)=O | [CH2]C(=O)CC(O)C=C + [H] | 96.9 |
| propargyl | C#CCC(O)CC(C)=O | C#CCC(O)CC([CH2])=O + [H] | 97.2 |

| substituent | molecule | product | bond dissociation enthalpy (kcal/mol) |
| --- | --- | --- | --- |
| dimethylamino | COc1c[nH]c2cc(N(C)C)ccc12 | COc1[c][nH]c2cc(N(C)C)ccc12 + [H] | 111.2 |
| amino | COc1c[nH]c2cc(N)ccc12 | COc1[c][nH]c2cc(N)ccc12 + [H] | 112.3 |
| hydroxy | COc1c[nH]c2cc(O)ccc12 | COc1[c][nH]c2cc(O)ccc12 + [H] | 113.3 |
| methylthio | COc1c[nH]c2cc(SC)ccc12 | COc1[c][nH]c2cc(SC)ccc12 + [H] | 113.3 |
| methoxy | COc1ccc2c(OC)c[nH]c2c1 | COc1ccc2c(OC)[c][nH]c2c1 + [H] | 113.4 |
| vinyl | C=Cc1ccc2c(OC)c[nH]c2c1 | C=Cc1ccc2c(OC)[c][nH]c2c1 + [H] | 113.5 |
| cyclopropyl | COc1c[nH]c2cc(C3CC3)ccc12 | COc1[c][nH]c2cc(C3CC3)ccc12 + [H] | 113.6 |
| acetamido | COc1c[nH]c2cc(NC(C)=O)ccc12 | COc1[c][nH]c2cc(NC(C)=O)ccc12 + [H] | 113.8 |
| aminomethyl | COc1c[nH]c2cc(CN)ccc12 | COc1[c][nH]c2cc(CN)ccc12 + [H] | 113.8 |
| ethyl | CCc1ccc2c(OC)c[nH]c2c1 | CCc1ccc2c(OC)[c][nH]c2c1 + [H] | 113.9 |
| isopropyl | COc1c[nH]c2cc(C(C)C)ccc12 | COc1[c][nH]c2cc(C(C)C)ccc12 + [H] | 113.9 |
| benzyl | COc1c[nH]c2cc(Cc3ccccc3)ccc12 | COc1[c][nH]c2cc(Cc3ccccc3)ccc12 + [H] | 113.9 |
| mercapto | COc1c[nH]c2cc(S)ccc12 | COc1[c][nH]c2cc(S)ccc12 + [H] | 113.9 |
| phenyl | COc1c[nH]c2cc(-c3ccccc3)ccc12 | COc1[c][nH]c2cc(-c3ccccc3)ccc12 + [H] | 114.0 |
| methyl | COc1c[nH]c2cc(C)ccc12 | COc1[c][nH]c2cc(C)ccc12 + [H] | 114.0 |
| tert-butyl | COc1c[nH]c2cc(C(C)(C)C)ccc12 | COc1[c][nH]c2cc(C(C)(C)C)ccc12 + [H] | 114.0 |
| acetoxy | COc1c[nH]c2cc(OC(C)=O)ccc12 | COc1[c][nH]c2cc(OC(C)=O)ccc12 + [H] | 114.3 |
| H | COc1c[nH]c2ccccc12 | COc1[c][nH]c2ccccc12 + [H] | 114.3 |
| ethynyl | C#Cc1ccc2c(OC)c[nH]c2c1 | C#Cc1ccc2c(OC)[c][nH]c2c1 + [H] | 114.5 |
| fluoro | COc1c[nH]c2cc(F)ccc12 | COc1[c][nH]c2cc(F)ccc12 + [H] | 114.5 |
| hydroxymethyl | COc1c[nH]c2cc(CO)ccc12 | COc1[c][nH]c2cc(CO)ccc12 + [H] | 114.6 |
| chloro | COc1c[nH]c2cc(Cl)ccc12 | COc1[c][nH]c2cc(Cl)ccc12 + [H] | 114.7 |
| bromo | COc1c[nH]c2cc(Br)ccc12 | COc1[c][nH]c2cc(Br)ccc12 + [H] | 114.8 |
| acetyl | COc1c[nH]c2cc(C(C)=O)ccc12 | COc1[c][nH]c2cc(C(C)=O)ccc12 + [H] | 115.0 |
| methoxycarbonyl | COC(=O)c1ccc2c(OC)c[nH]c2c1 | COC(=O)c1ccc2c(OC)[c][nH]c2c1 + [H] | 115.1 |
| carbamoyl | COc1c[nH]c2cc(C(N)=O)ccc12 | COc1[c][nH]c2cc(C(N)=O)ccc12 + [H] | 115.1 |
| formyl | COc1c[nH]c2cc(C=O)ccc12 | COc1[c][nH]c2cc(C=O)ccc12 + [H] | 115.2 |
| carboxy | COc1c[nH]c2cc(C(=O)O)ccc12 | COc1[c][nH]c2cc(C(=O)O)ccc12 + [H] | 115.3 |
| trifluoromethyl | COc1c[nH]c2cc(C(F)(F)F)ccc12 | COc1[c][nH]c2cc(C(F)(F)F)ccc12 + [H] | 115.9 |
| cyano | COc1c[nH]c2cc(C#N)ccc12 | COc1[c][nH]c2cc(C#N)ccc12 + [H] | 115.9 |
| methylsulfonyl | COc1c[nH]c2cc(S(C)(=O)=O)ccc12 | COc1[c][nH]c2cc(S(C)(=O)=O)ccc12 + [H] | 116.2 |
| nitro | COc1c[nH]c2cc([N+](=O)[O-])ccc12 | COc1[c][nH]c2cc([N+](=O)[O-])ccc12 + [H] | 116.2 |

**Hydrogenation of the C=O bond with [H][H]**

| substituent | molecule | product | reaction enthalpy (kcal/mol) |
| --- | --- | --- | --- |
| methylsulfinyl | CS(=O)CC(=O)CCC#N | CS(=O)CC(O)CCC#N | -17.4 |
| propynyl | CC#CCC(=O)CCC#N | CC#CCC(O)CCC#N | -17.1 |
| 4-fluorophenyl | N#CCCC(=O)Cc1ccc(F)cc1 | N#CCCC(O)Cc1ccc(F)cc1 | -16.6 |
| 4-(trifluoromethyl)phenyl | N#CCCC(=O)Cc1ccc(C(F)(F)F)cc1 | N#CCCC(O)Cc1ccc(C(F)(F)F)cc1 | -16.1 |
| H | CC(=O)CCC#N | CC(O)CCC#N | -14.7 |
| methyl | CCC(=O)CCC#N | CCC(O)CCC#N | -14.4 |
| trimethylsilyl | C[Si](C)(C)CC(=O)CCC#N | C[Si](C)(C)CC(O)CCC#N | -10.2 |